Computed proton affinities (isolated molecules, 298.15 K, from a machine-learned potential, ±0.5 kcal/mol)

**CN(C)C1CC(C(=O)O)CO1**

ion formed,atom,proton affinity (kcal/mol)
C[NH+](C)C1CC(C(=O)O)CO1,N,236.0

**O=C(NCF)c1ccccc1**

ion formed,atom,proton affinity (kcal/mol)
[OH+]=C(NCF)c1ccccc1,O,209.1

**CN(C)c1cccc(CCC(N)=O)c1**

ion formed,atom,proton affinity (kcal/mol)
C[NH+](C)c1cccc(CCC(N)=O)c1,N,231.9
CN(C)c1cccc(CCC(N)=[OH+])c1,O,220.6

**CC(=O)c1nn[nH]n1**

ion formed,atom,proton affinity (kcal/mol)
CC(=O)c1n[nH]n[nH+]1,N,201.5
CC(=[OH+])c1nn[nH]n1,O,194.5
CC(=O)c1nn[nH][nH+]1,N,186.5
CC(=O)c1n[nH][nH+]n1,N,181.4